# Calculated bonds broken and formed (isolated molecules, 298.15 K, bond dissociation enthalpies in kJ/mol, machine-learned potential, ±3 kJ/mol)

COCCC#Cc1ccco1 + C -> CCCOC + C#Cc1ccco1: ΔH 30 kJ/mol
  broken: C-C in COCCC#Cc1ccco1 494, C-H in C 438
  formed: C-C in CCCOC 378, C-H in C#Cc1ccco1 524

COc1ccc(C#CCc2ccc(Cl)cc2)cc1 + S -> Sc1ccc(Cl)cc1 + CC#Cc1ccc(OC)cc1: ΔH 16 kJ/mol
  broken: C-C in COc1ccc(C#CCc2ccc(Cl)cc2)cc1 372, S-H in S 380
  formed: C-S in Sc1ccc(Cl)cc1 368, C-H in CC#Cc1ccc(OC)cc1 368